Reaction enthalpies from bond strengths (computed, isolated molecules, 298.15 K, bond dissociation enthalpies in kJ/mol, from a machine-learned potential, ±2 kJ/mol)

CC(=O)Nc1c[nH]c(C(C)(C)C)n1 + Cl → CC(=O)Nc1c[nH]c(C(C)(C)Cl)n1 + C
Broken: C-C in CC(=O)Nc1c[nH]c(C(C)(C)C)n1 313.5, Cl-H in Cl 431.1
Formed: C-Cl in CC(=O)Nc1c[nH]c(C(C)(C)Cl)n1 300.9, C-H in C 438.0
ΔH = 744.6 - 738.9 = 5.7 kJ/mol